**Calculated acidities (isolated molecules, 298.15 K, ±0.02 eV)**

**O=CN1CCC(S)CC1**

ion formed: atom, deprotonation enthalpy (eV)
O=CN1CCC([S-])CC1: S, 14.876

**CCOC(=O)NCC(C)C**

CCOC(=O)[N-]CC(C)C: N, 15.624

**CC(C)(C)C[SiH2]N**

CC(C)(C)C[SiH2][NH-]: N, 16.148